**Computed conformers of C=C(CO/C=C\C(N)=O)c1ccncc1 (isolated molecules, atoms numbered as in the SMILES, hydrogens last, machine-learned potential, ±0.1 kcal/mol)**

conformer	shape	ΔE (kcal/mol)
1	C1-C2-C3-O4 126°; C2-C3-O4-C5 -70°; C3-O4-C5-C6 144°; C5-C6-C7-N8 7°; C6-C7-N8-H22 -9°	0.00
2	C1-C2-C3-O4 -129°; C2-C3-O4-C5 179°; C3-O4-C5-C6 161°; C5-C6-C7-N8 -1°; C6-C7-N8-H22 -179°	0.34
3	C1-C2-C3-O4 7°; C2-C3-O4-C5 77°; C3-O4-C5-C6 -169°; C5-C6-C7-N8 4°; C6-C7-N8-H22 -174°	0.38
4	C1-C2-C3-O4 116°; C2-C3-O4-C5 -65°; C3-O4-C5-C6 169°; C5-C6-C7-N8 -1°; C6-C7-N8-H22 15°	0.44